**Electron affinities of radicals (computed, gas phase, 298.15 K, from a machine-learned potential, ±2 kJ/mol)**

radical: anion, electron affinity (kJ/mol)
- [C]#CC1(CC)CCCN1: [C-]#CC1(CC)CCCN1, 294
- C#CC1(CC)CCC[N]1: C#CC1(CC)CCC[N-]1, 105